Bond dissociation enthalpy by substituent (calculated, gas phase, 298.15 K, machine-learned potential, ±0.02 eV)

{"substituent": "acetyl", "molecule": "CC(=O)Cc1cccc(C(N)=O)c1", "product": "CC(=O)[CH]c1cccc(C(N)=O)c1 + [H]", "bond_dissociation_enthalpy_ev": 3.672}
{"substituent": "trifluoromethoxy", "molecule": "NC(=O)c1cccc(COC(F)(F)F)c1", "product": "NC(=O)c1cccc([CH]OC(F)(F)F)c1 + [H]", "bond_dissociation_enthalpy_ev": 3.776}
{"substituent": "aminomethyl", "molecule": "NCCc1cccc(C(N)=O)c1", "product": "NC[CH]c1cccc(C(N)=O)c1 + [H]", "bond_dissociation_enthalpy_ev": 3.873}
{"substituent": "methoxymethyl", "molecule": "COCCc1cccc(C(N)=O)c1", "product": "COC[CH]c1cccc(C(N)=O)c1 + [H]", "bond_dissociation_enthalpy_ev": 3.876}
{"substituent": "hydroxymethyl", "molecule": "NC(=O)c1cccc(CCO)c1", "product": "NC(=O)c1cccc([CH]CO)c1 + [H]", "bond_dissociation_enthalpy_ev": 3.877}
{"substituent": "fluoromethyl", "molecule": "NC(=O)c1cccc(CCF)c1", "product": "NC(=O)c1cccc([CH]CF)c1 + [H]", "bond_dissociation_enthalpy_ev": 3.887}
{"substituent": "H", "molecule": "Cc1cccc(C(N)=O)c1", "product": "[CH2]c1cccc(C(N)=O)c1 + [H]", "bond_dissociation_enthalpy_ev": 3.898}
{"substituent": "trifluoromethyl", "molecule": "NC(=O)c1cccc(CC(F)(F)F)c1", "product": "NC(=O)c1cccc([CH]C(F)(F)F)c1 + [H]", "bond_dissociation_enthalpy_ev": 3.997}

{"substituent": "dihydroxyboryl", "molecule": "C=C(C)C(O)C(=O)CB(O)O", "product": "C=C(C)[CH]C(=O)CB(O)O + [OH]", "bond_dissociation_enthalpy_ev": 3.327}
{"substituent": "nitro", "molecule": "C=C(C)C(O)C(=O)C[N+](=O)[O-]", "product": "C=C(C)[CH]C(=O)C[N+](=O)[O-] + [OH]", "bond_dissociation_enthalpy_ev": 3.367}
{"substituent": "hydroxy", "molecule": "C=C(C)C(O)C(=O)CO", "product": "C=C(C)[CH]C(=O)CO + [OH]", "bond_dissociation_enthalpy_ev": 3.394}
{"substituent": "carboxymethyl", "molecule": "C=C(C)C(O)C(=O)CCC(=O)O", "product": "C=C(C)[CH]C(=O)CCC(=O)O + [OH]", "bond_dissociation_enthalpy_ev": 3.482}
{"substituent": "4-chlorophenyl", "molecule": "C=C(C)C(O)C(=O)Cc1ccc(Cl)cc1", "product": "C=C(C)[CH]C(=O)Cc1ccc(Cl)cc1 + [OH]", "bond_dissociation_enthalpy_ev": 3.496}
{"substituent": "fluoromethyl", "molecule": "C=C(C)C(O)C(=O)CCF", "product": "C=C(C)[CH]C(=O)CCF + [OH]", "bond_dissociation_enthalpy_ev": 3.504}
{"substituent": "4-(trifluoromethyl)phenyl", "molecule": "C=C(C)C(O)C(=O)Cc1ccc(C(F)(F)F)cc1", "product": "C=C(C)[CH]C(=O)Cc1ccc(C(F)(F)F)cc1 + [OH]", "bond_dissociation_enthalpy_ev": 3.505}
{"substituent": "ethyl", "molecule": "C=C(C)C(O)C(=O)CCC", "product": "C=C(C)[CH]C(=O)CCC + [OH]", "bond_dissociation_enthalpy_ev": 3.517}
{"substituent": "methyl", "molecule": "C=C(C)C(O)C(=O)CC", "product": "C=C(C)[CH]C(=O)CC + [OH]", "bond_dissociation_enthalpy_ev": 3.526}
{"substituent": "H", "molecule": "C=C(C)C(O)C(C)=O", "product": "C=C(C)[CH]C(C)=O + [OH]", "bond_dissociation_enthalpy_ev": 3.532}
{"substituent": "cyclopropyl", "molecule": "C=C(C)C(O)C(=O)CC1CC1", "product": "C=C(C)[CH]C(=O)CC1CC1 + [OH]", "bond_dissociation_enthalpy_ev": 3.554}

{"substituent": "dimethylamino", "molecule": "CN(C)c1cccc(OCS)c1", "product": "CN(C)c1cccc(O[CH]S)c1 + [H]", "bond_dissociation_enthalpy_ev": 4.044}
{"substituent": "amino", "molecule": "Nc1cccc(OCS)c1", "product": "Nc1cccc(O[CH]S)c1 + [H]", "bond_dissociation_enthalpy_ev": 4.064}
{"substituent": "methyl", "molecule": "Cc1cccc(OCS)c1", "product": "Cc1cccc(O[CH]S)c1 + [H]", "bond_dissociation_enthalpy_ev": 4.065}
{"substituent": "methoxy", "molecule": "COc1cccc(OCS)c1", "product": "COc1cccc(O[CH]S)c1 + [H]", "bond_dissociation_enthalpy_ev": 4.067}
{"substituent": "methylthio", "molecule": "CSc1cccc(OCS)c1", "product": "CSc1cccc(O[CH]S)c1 + [H]", "bond_dissociation_enthalpy_ev": 4.069}
{"substituent": "hydroxy", "molecule": "Oc1cccc(OCS)c1", "product": "Oc1cccc(O[CH]S)c1 + [H]", "bond_dissociation_enthalpy_ev": 4.069}
{"substituent": "aminomethyl", "molecule": "NCc1cccc(OCS)c1", "product": "NCc1cccc(O[CH]S)c1 + [H]", "bond_dissociation_enthalpy_ev": 4.079}
{"substituent": "hydroxymethyl", "molecule": "OCc1cccc(OCS)c1", "product": "OCc1cccc(O[CH]S)c1 + [H]", "bond_dissociation_enthalpy_ev": 4.081}
{"substituent": "carboxy", "molecule": "O=C(O)c1cccc(OCS)c1", "product": "O=C(O)c1cccc(O[CH]S)c1 + [H]", "bond_dissociation_enthalpy_ev": 4.092}
{"substituent": "methoxycarbonyl", "molecule": "COC(=O)c1cccc(OCS)c1", "product": "COC(=O)c1cccc(O[CH]S)c1 + [H]", "bond_dissociation_enthalpy_ev": 4.095}
{"substituent": "acetoxy", "molecule": "CC(=O)Oc1cccc(OCS)c1", "product": "CC(=O)Oc1cccc(O[CH]S)c1 + [H]", "bond_dissociation_enthalpy_ev": 4.095}
{"substituent": "nitro", "molecule": "O=[N+]([O-])c1cccc(OCS)c1", "product": "O=[N+]([O-])c1cccc(O[CH]S)c1 + [H]", "bond_dissociation_enthalpy_ev": 4.103}